**Proton affinities of CC(C)(C)CN=CCCl (computed, isolated molecules, 298.15 K, ±2 kJ/mol)**

ion formed: atom; proton affinity (kJ/mol)
CC(C)(C)C[NH+]=CCCl: N; 936.7